# Conformers, calculated (isolated molecules, atoms numbered as in the SMILES, hydrogens last, machine-learned potential, ±0.1 kcal/mol)

## CC(=O)c1nc(CO)co1

conformer	shape	energy above the lowest (kcal/mol)
1	C1-C2-C4-N5 1°; N5-C6-C7-O8 -57°; C6-C7-O8-H16 52°	0.00
2	C1-C2-C4-N5 0°; N5-C6-C7-O8 179°; C6-C7-O8-H16 179°	0.51
3	C1-C2-C4-N5 180°; N5-C6-C7-O8 -55°; C6-C7-O8-H16 51°	2.02
4	C1-C2-C4-N5 179°; N5-C6-C7-O8 -179°; C6-C7-O8-H16 180°	2.65

## CC(=O)c1nc([N+](=O)[O-])co1

conformer	shape	energy above the lowest (kcal/mol)
1	C1-C2-C4-N5 0°; N5-C6-N7-O8 179°	0.00
2	C1-C2-C4-N5 -180°; N5-C6-N7-O8 0°	2.94